# Tautomeric equilibria, computed (gas phase, 298.15 K, machine-learned potential, ±1.7 kJ/mol)

tautomer A: tautomer B, ΔH (A to B) (kJ/mol), ΔG (A to B) (kJ/mol), B at equilibrium (%)
O=C1C=CCC(CO)C1: O=C1CC=CC(CO)C1, 12.2, 12.9, <1
O=C1C=CCC(CO)C1: OCC1C=C(O)C=CC1, 50.1, 50.4, <1
O=C1C=CCC(CO)C1: OCC1C=CCC(O)=C1, 45.8, 45.5, <1
O=C1C=CCC(CO)C1: OCC1C=CC=C(O)C1, 43.8, 45.2, <1
C=CC(C)OC(C)=O: C=CC(C)OC(=C)O, 109.4, 112.2, <1
C=CCCCC(C)=O: C=CCCCC(=C)O, 49.3, 52.0, <1
C=CCCCC(C)=O: C=CCCC=C(C)O, 46.9, 46.6, <1